**Calculated electron affinities of radicals (isolated molecules, 298.15 K, from a machine-learned potential, ±1.8 kJ/mol)**

{"radical": "CC(O)=C[CH]C#N", "anion": "CC(O)=C[CH-]C#N", "electron_affinity_kj_per_mol": 139}
{"radical": "CC([O])=CCC#N", "anion": "CC([O-])=CCC#N", "electron_affinity_kj_per_mol": 227}